Conformers of COC/C(O)=C\Cc1ccccc1, calculated (isolated molecules, atoms numbered as in the SMILES, hydrogens last, from a machine-learned potential, ±0.4 kJ/mol):

conformer: shape | energy above the lowest (kJ/mol)
1: C1-O2-C3-C4 -72°; O2-C3-C4-O5 -42°; C3-C4-O5-H19 16°; C4-C6-C7-C8 113°; C6-C7-C8-C9 -47°; hydrogen bond O5-H···O2 2.11 Å | 0.0
2: C1-O2-C3-C4 72°; O2-C3-C4-O5 43°; C3-C4-O5-H19 -17°; C4-C6-C7-C8 119°; C6-C7-C8-C9 95°; hydrogen bond O5-H···O2 2.12 Å | 0.0
3: C1-O2-C3-C4 72°; O2-C3-C4-O5 43°; C3-C4-O5-H19 -17°; C4-C6-C7-C8 113°; C6-C7-C8-C9 81°; hydrogen bond O5-H···O2 2.12 Å | 0.7
4: C1-O2-C3-C4 73°; O2-C3-C4-O5 37°; C3-C4-O5-H19 -13°; C4-C6-C7-C8 -65°; C6-C7-C8-C9 150°; hydrogen bond O5-H···O2 2.09 Å | 1.5
5: C1-O2-C3-C4 -73°; O2-C3-C4-O5 -37°; C3-C4-O5-H19 12°; C4-C6-C7-C8 62°; C6-C7-C8-C9 39°; hydrogen bond O5-H···O2 2.09 Å | 1.7